**Isomers, calculated (isolated molecules, 298.15 K)**

**C12H10N4O2 (±0.03 eV)**

| isomer | ΔH relative to the lowest isomer listed (eV) |
| --- | --- |
| NC(=O)c1ccccc1NC(=O)c1ncccn1 | 0.000 |
| NC(=O)c1ncnc(C(=O)Cc2ccccc2)n1 | 0.690 |
| O=C(Nc1cnc2c(n1)CCO2)c1cccnc1 | 1.052 |
| CC(=O)c1cc(/N=C/n2cncn2)ccc1C=O | 2.014 |
| N#Cc1ccc(OCc2ncccn2)c(CO)n1 | 2.027 |
| COC(=O)c1cccc(/C=N/c2cncnn2)c1 | 2.288 |
| Cc1nnnc2cc([C@@H](C=O)CO)cc(C#N)c12 | 3.216 |
| COC(=O)c1cnnc(/N=N/c2ccccc2)c1 | 3.253 |
| C#Cc1cccc(N(C)c2cnno2)c1C(N)=O | 4.129 |

**C6H6ClNO (±0.008 eV)**

| isomer | ΔH relative to the lowest isomer listed (eV) |
| --- | --- |
| C#CC[C@@H]1NC(=O)[C@@H]1Cl | 0.000 |
| C#CC[C@@H]1NC(=O)[C@H]1Cl | 0.007 |

**C11H23NO2SSi (±0.011 eV)**

| isomer | ΔH relative to the lowest isomer listed (eV) |
| --- | --- |
| C[Si](C)(CS(C)(=O)=O)[C@@H]1N[C@H]2CCCC[C@H]21 | 0.000 |
| C[Si](C)(CS(C)(=O)=O)[C@@H]1N[C@@H]2CCCC[C@H]12 | 0.016 |
| C[Si](C)(CS(C)(=O)=O)[C@@H]1N[C@H]2CCCC[C@@H]21 | 0.274 |
| C[Si](C)(CS(C)(=O)=O)[C@@H]1N[C@@H]2CCCC[C@@H]12 | 0.329 |

**C10H14O2 (±0.02 eV)**

| isomer | ΔH relative to the lowest isomer listed (eV) |
| --- | --- |
| CC(C)c1cccc(OCO)c1 | 0.000 |
| C=C/C=C(/C(C)=O)C(=O)C(C)C | 0.803 |

**C13H32N6 (±0.013 eV)**

| isomer | ΔH relative to the lowest isomer listed (eV) |
| --- | --- |
| CC(C)(C)NCN(N)[C@@H]1CCCC[C@@H]([C@H](N)NN)C1 | 0.000 |
| CC(C)(C)NCN(N)[C@@H]1CCCC[C@H]([C@@H](N)NN)C1 | 0.063 |
| CC(C)(C)NCN(N)[C@@H]1CCCC[C@@H]([C@@H](N)NN)C1 | 0.089 |
| CC(C)(C)NCN(N)[C@@H]1CCCC[C@H]([C@H](N)NN)C1 | 0.193 |

**C8H11NO4 (±0.01 eV)**

| isomer | ΔH relative to the lowest isomer listed (eV) |
| --- | --- |
| C=C[C@@H](N/C=C\C(=O)O)OC(C)=O | 0.000 |
| C=C[C@@H](N/C=C/C(=O)O)OC(C)=O | 0.176 |

**C9H15N (±0.02 eV)**

| isomer | ΔH relative to the lowest isomer listed (eV) |
| --- | --- |
| C=CC1CCN(C=C)CC1 | 0.000 |
| C#CC1CCN(CC)CC1 | 0.649 |
| C#CN1CCC(CC)CC1 | 0.715 |
| C#C[C@@H]1CCN(C(C)C)C1 | 0.775 |

**C13H14O4 (±0.03 eV)**

| isomer | ΔH relative to the lowest isomer listed (eV) |
| --- | --- |
| CC(=O)OC(=O)CCC(=O)c1ccc(C)cc1 | 0.000 |
| CC(=O)CC(=O)OC(=O)Cc1ccc(C)cc1 | 0.221 |
| CC(=O)OCC(=O)/C=C(\O)c1ccc(C)cc1 | 0.379 |
| CC(=O)OCC(=O)/C=C(\O)Cc1ccccc1 | 0.504 |
| COC(=O)[C@@H]1CC[C@H]1C(=O)Oc1ccccc1 | 1.159 |
| COC(=O)COC(=O)c1cccc(C2CC2)c1 | 1.196 |
| C=C(C)CC(=O)OC(=O)COc1ccccc1 | 1.323 |
| CC(=O)C/C=C\C(=O)OCOc1ccccc1 | 1.452 |
| COc1ccc(CC(=O)/C=C/OC(C)=O)cc1 | 1.497 |
| O=C(COc1ccccc1)OC(=O)CC1CC1 | 1.755 |
| C=C[C@@H](OC(=O)CC=O)c1ccc(OC)cc1 | 1.956 |
| C=CO[C@@H](/C=C\OC(C)=O)Oc1ccccc1 | 2.345 |